Calculated proton affinities of Sc1nc(Br)c[nH]1 (gas phase, 298.15 K, machine-learned potential, ±0.4 kcal/mol)

| ion formed | atom | proton affinity (kcal/mol) |
| --- | --- | --- |
| Sc1[nH]cc(Br)[nH+]1 | N | 219.9 |
| [SH2+]c1nc(Br)c[nH]1 | S | 177.3 |